Computed torsional profiles (isolated molecules, the rest relaxed at each angle, atoms numbered as in the SMILES, hydrogens last, machine-learned potential, ±0.4 kJ/mol)

**N#CC[C@@H]1C[C@@H]1C(F)(F)F**

C5-C6-C7-F8 angle (degrees)  torsional energy (kJ/mol)
-120                         3.2
-60                          7.1
0                            3.0
60                           7.2
120                          2.9
180                          6.9

**C/C=N/OC(C)=O**

C2-N3-O4-C5 angle (degrees)  torsional energy (kJ/mol)
-120                         4.6
-60                          9.1
0                            26.4
60                           9.1
120                          4.6
180                          0.0

**COC[C@@H](C)Cl**

C1-O2-C3-C4 angle (degrees)  torsional energy (kJ/mol)
-120                         7.8
-60                          19.3
0                            38.2
60                           6.1
120                          8.0
180                          0.0

**C=C(C=O)C1CC1**

C1-C2-C3-O4 angle (degrees)  torsional energy (kJ/mol)
-120                         23.4
-60                          24.5
0                            11.9
60                           24.5
120                          23.4
180                          0.0

**CP(C)[C@@H]1CCO1**

C1-P2-C4-C5 angle (degrees)  torsional energy (kJ/mol)
-120                         15.2
-60                          11.2
0                            17.4
60                           13.1
120                          18.8
180                          3.8

**N/C=C/c1cccs1**

C2-C3-C4-C5 angle (degrees)  torsional energy (kJ/mol)
-120                         8.7
-60                          7.8
0                            4.7
60                           7.8
120                          8.7
180                          0.0